Acidities, computed (isolated molecules, 298.15 K, ±0.5 kcal/mol)

**COC(=O)COc1cccc(C(C)=O)c1**

ion formed: atom, deprotonation enthalpy (kcal/mol)
- COC(=O)[CH-]Oc1cccc(C(C)=O)c1: C, 359.1
- [CH2-]C(=O)c1cccc(OCC(=O)OC)c1: C, 359.5

**CC(C)c1ccccc1C(=O)O**

- CC(C)c1ccccc1C(=O)[O-]: O, 338.8

**CC(C)CNC(=O)CC(N)=O**

- CC(C)C[N-]C(=O)CC(N)=O: N, 347.1
- CC(C)CNC(=O)CC([NH-])=O: N, 347.2
- CC(C)CNC(=O)[CH-]C(N)=O: C, 348.1

**O=C(O)CCC(=NO)c1cccs1**

- O=C([O-])CCC(=NO)c1cccs1: O, 338.4
- O=C(O)CCC(=N[O-])c1cccs1: O, 346.8
- O=C(O)[CH-]CC(=NO)c1cccs1: C, 357.7

**C#CCC=NCC(F)(F)F**

- [C-]#CCC=NCC(F)(F)F: C, 370.3

**NCc1ncccc1O**

- NCc1ncccc1[O-]: O, 343.7

**CSC(N)C(=O)OCF**

- CS[C-](N)C(=O)OCF: C, 354.5

**CCc1csc(C(C)=O)n1**

- [CH2-]C(=O)c1nc(CC)cs1: C, 357.1